Bond dissociation enthalpy by substituent (computed, isolated molecules, 298.15 K, ±2 kJ/mol):

| substituent | molecule | product | bond dissociation enthalpy (kJ/mol) |
| --- | --- | --- | --- |
| methylsulfonyl | CS(=O)(=O)N1CCN(Cl)CC1 | CS(=O)(=O)N1[CH]CN(Cl)CC1 + [H] | 400 |
| cyano | N#CN1CCN(Cl)CC1 | N#CN1[CH]CN(Cl)CC1 + [H] | 399 |
| methylthio | CSN1CCN(Cl)CC1 | CSN1[CH]CN(Cl)CC1 + [H] | 392 |
| methyl | CN1CCN(Cl)CC1 | CN1[CH]CN(Cl)CC1 + [H] | 389 |
| cyclopropyl | ClN1CCN(C2CC2)CC1 | ClN1C[CH]N(C2CC2)CC1 + [H] | 391 |